# Calculated isomers (gas phase, 298.15 K)

## C6H10ClNO (±0.008 eV)

isomer	ΔH relative to the lowest isomer listed (eV)
CC(=O)NC/C=C\CCl	0.039
CC(=O)NC/C=C/CCl	0.000

## C8H12N4O2 (±0.03 eV)

isomer	ΔH relative to the lowest isomer listed (eV)
CN[C@H](O)Cc1ccnc(/C=N/O)n1	2.168
NNc1ccc(NC(=O)CNO)cc1	2.512
NCc1cncnc1OCCC(N)=O	0.000
NC[C@]1(CCO)COc2ncnnc21	1.841
C[C@H](/C=N\O)c1cnnc(CCO)n1	3.117